Geometry of O/N=C\c1c(F)n[nH]c1Cl, C4H3ClFN3O (calculated, isolated molecules, Å, at the energy minimum):

13
O/N=C\c1c(F)n[nH]c1Cl C4H3ClFN3O
H -0.645 -0.099 3.168
O -0.211 0.946 -2.355
H 1.983 -0.842 -0.879
C 0.138 -0.194 0.081
N -1.716 -0.083 1.424
Cl 2.067 -0.290 2.100
N -0.588 -0.130 2.167
C -1.274 -0.121 0.189
N 0.958 0.206 -2.211
H -0.151 1.256 -3.261
F -2.141 -0.145 -0.795
C 1.062 -0.297 -1.039
C 0.517 -0.207 1.411

Rotational constants (GHz): 1.696, 0.944, 0.625